## Tautomers, calculated (gas phase, 298.15 K, ±0.4 kcal/mol)

tautomer A	tautomer B	ΔH (A to B) (kcal/mol)	ΔG (A to B) (kcal/mol)
COC(=O)CC(N)CS	COC(O)=CC(N)CS	22.0	23.0
O=C(CC1CCC1)NO	ON=C(O)CC1CCC1	1.5	1.4
O=C(CC1CCC1)NO	ONC(O)=CC1CCC1	23.4	23.1
O=C(CC1CCC1)NO	O=NC(O)CC1CCC1	24.6	24.5
NCNC(=O)CN	NCN=C(O)CN	13.4	13.5
NCNC(=O)CN	NC=C(O)NCN	25.3	25.8
NCNC(=O)CN	N=CC(O)NCN	24.5	24.8
C=CCNC=CS	C=CCNCC=S	9.0	8.8
COCC(N)=O	COC=C(N)O	24.7	25.0
COCC(N)=O	COCC(=N)O	12.2	12.8
CCC=CC(=O)CN	CC=CCC(O)=CN	9.2	9.9
CCC=CC(=O)CN	CC=CC=C(O)CN	5.3	6.2
CCC=CC(=O)CN	CCC=CC(O)C=N	9.7	10.5
CCC=CC(=O)CN	CC=CCC(=O)CN	1.4	1.2
COC(=O)CCF	COC(O)=CCF	24.2	24.1
C=CC(=O)CCCO	C=CC(O)=CCCO	7.2	7.3